Computed deprotonation enthalpies (isolated molecules, 298.15 K, machine-learned potential, ±0.02 eV)

NC(=O)c1c[nH]c(O)n1

| ion formed | atom | deprotonation enthalpy (eV) |
| --- | --- | --- |
| NC(=O)c1c[nH]c([O-])n1 | O | 14.475 |
| NC(=O)c1c[n-]c(O)n1 | N | 14.562 |
| [NH-]C(=O)c1c[nH]c(O)n1 | N | 15.865 |

C[N+]([O-])=CS

| ion formed | atom | deprotonation enthalpy (eV) |
| --- | --- | --- |
| C[N+]([O-])=C[S-] | S | 14.447 |

O=CC#CNc1cc2ncoc2c(F)c1C(F)(F)F

| ion formed | atom | deprotonation enthalpy (eV) |
| --- | --- | --- |
| O=CC#C[N-]c1cc2ncoc2c(F)c1C(F)(F)F | N | 13.843 |

C#CC(N)CC(C)=O

| ion formed | atom | deprotonation enthalpy (eV) |
| --- | --- | --- |
| C#CC(N)[CH-]C(C)=O | C | 15.526 |
| C#CC(N)CC([CH2-])=O | C | 15.673 |
| [C-]#CC(N)CC(C)=O | C | 16.129 |
| C#CC([NH-])CC(C)=O | N | 16.523 |